# Conformers, calculated (isolated molecules, atoms numbered as in the SMILES, hydrogens last, from a machine-learned potential, ±0.004 eV)

## CC#C/C=C/[C@H](O)NC(C)=O

conformer: shape | energy above the lowest (eV)
- 1: C4-C5-C6-O7 1°; C5-C6-O7-H18 174°; C5-C6-N8-C9 -177°; C6-N8-C9-C10 -174°; hydrogen bond O7-H···O11 2.20 Å | 0.000
- 2: C4-C5-C6-O7 -131°; C5-C6-O7-H18 179°; C5-C6-N8-C9 178°; C6-N8-C9-C10 -179°; hydrogen bond O7-H···O11 2.10 Å | 0.043
- 3: C4-C5-C6-O7 153°; C5-C6-O7-H18 171°; C5-C6-N8-C9 -177°; C6-N8-C9-C10 -173°; hydrogen bond O7-H···O11 2.26 Å | 0.051
- 4: C4-C5-C6-O7 -115°; C5-C6-O7-H18 -66°; C5-C6-N8-C9 72°; C6-N8-C9-C10 180°; hydrogen bond O7-H···O11 2.04 Å | 0.098
- 5: C4-C5-C6-O7 136°; C5-C6-O7-H18 -68°; C5-C6-N8-C9 78°; C6-N8-C9-C10 174°; hydrogen bond O7-H···O11 2.02 Å | 0.117

## O=[N+]([O-])c1ccc(C[P@H]Oc2ccccc2)cc1

- 1: O1-N2-C4-C5 -178°; C6-C7-C8-P9 93°; C7-C8-P9-O10 -69°; C8-P9-O10-C11 109°; P9-O10-C11-C12 163° | 0.000
- 2: O1-N2-C4-C5 -180°; C6-C7-C8-P9 -79°; C7-C8-P9-O10 -69°; C8-P9-O10-C11 95°; P9-O10-C11-C12 11° | 0.004
- 3: O1-N2-C4-C5 0°; C6-C7-C8-P9 -97°; C7-C8-P9-O10 166°; C8-P9-O10-C11 -53°; P9-O10-C11-C12 -73° | 0.011
- 4: O1-N2-C4-C5 180°; C6-C7-C8-P9 -88°; C7-C8-P9-O10 41°; C8-P9-O10-C11 82°; P9-O10-C11-C12 -178° | 0.016
- 5: O1-N2-C4-C5 0°; C6-C7-C8-P9 -94°; C7-C8-P9-O10 162°; C8-P9-O10-C11 -49°; P9-O10-C11-C12 146° | 0.029

## C#CC[C@H](C=O)CP(C)C

- 1: C2-C3-C4-C5 -172°; C3-C4-C5-O6 0°; C3-C4-C7-P8 -163°; C4-C7-P8-C9 -179° | 0.000
- 2: C2-C3-C4-C5 -175°; C3-C4-C5-O6 12°; C3-C4-C7-P8 62°; C4-C7-P8-C9 165° | 0.008
- 3: C2-C3-C4-C5 -174°; C3-C4-C5-O6 1°; C3-C4-C7-P8 56°; C4-C7-P8-C9 82° | 0.014
- 4: C2-C3-C4-C5 66°; C3-C4-C5-O6 -137°; C3-C4-C7-P8 -62°; C4-C7-P8-C9 -163° | 0.016
- 5: C2-C3-C4-C5 71°; C3-C4-C5-O6 11°; C3-C4-C7-P8 -66°; C4-C7-P8-C9 -178° | 0.028

## c1coc([C@H]2CCCO2)c1

conformer: shape; energy above the lowest (eV)
- 1: O3-C4-C5-C6 67°; 0.000
- 2: O3-C4-C5-C6 63°; 0.001
- 3: O3-C4-C5-C6 -51°; 0.011
- 4: O3-C4-C5-C6 66°; 0.028

## C#CC/C=C/[C@H](OC=C)N(C)C

conformer: shape | energy above the lowest (eV)
- 1: C2-C3-C4-C5 0°; C4-C5-C6-O7 0°; C5-C6-O7-C8 83°; C6-O7-C8-C9 -171°; C5-C6-N10-C11 -171° | 0.000
- 2: C2-C3-C4-C5 -121°; C4-C5-C6-O7 1°; C5-C6-O7-C8 83°; C6-O7-C8-C9 -169°; C5-C6-N10-C11 -171° | 0.032
- 3: C2-C3-C4-C5 122°; C4-C5-C6-O7 -1°; C5-C6-O7-C8 82°; C6-O7-C8-C9 -175°; C5-C6-N10-C11 -170° | 0.037
- 4: C2-C3-C4-C5 124°; C4-C5-C6-O7 -134°; C5-C6-O7-C8 161°; C6-O7-C8-C9 6°; C5-C6-N10-C11 53° | 0.082
- 5: C2-C3-C4-C5 -124°; C4-C5-C6-O7 -136°; C5-C6-O7-C8 171°; C6-O7-C8-C9 179°; C5-C6-N10-C11 -74° | 0.086

## C#CC/C=C\[C@H](OC=C)N(C)C

- 1: C2-C3-C4-C5 -113°; C4-C5-C6-O7 180°; C5-C6-O7-C8 76°; C6-O7-C8-C9 -5°; C5-C6-N10-C11 57° | 0.000
- 2: C2-C3-C4-C5 116°; C4-C5-C6-O7 -162°; C5-C6-O7-C8 74°; C6-O7-C8-C9 -167°; C5-C6-N10-C11 57° | 0.056
- 3: C2-C3-C4-C5 -120°; C4-C5-C6-O7 -141°; C5-C6-O7-C8 172°; C6-O7-C8-C9 -179°; C5-C6-N10-C11 -75° | 0.063
- 4: C2-C3-C4-C5 -62°; C4-C5-C6-O7 -46°; C5-C6-O7-C8 143°; C6-O7-C8-C9 170°; C5-C6-N10-C11 66° | 0.082
- 5: C2-C3-C4-C5 128°; C4-C5-C6-O7 -141°; C5-C6-O7-C8 161°; C6-O7-C8-C9 7°; C5-C6-N10-C11 52° | 0.089